Bond dissociation enthalpy by substituent, computed (isolated molecules, 298.15 K, ±0.03 eV)

| substituent | molecule | product | bond dissociation enthalpy (eV) |
| --- | --- | --- | --- |
| acetamido | CC(=O)Nc1nc2ccc(OC(C)=O)cc2[nH]1 | CC(=O)Nc1nc2c[c]c(OC(C)=O)cc2[nH]1 + [H] | 4.964 |
| aminomethyl | CC(=O)Oc1ccc2nc(CN)[nH]c2c1 | CC(=O)Oc1[c]cc2nc(CN)[nH]c2c1 + [H] | 4.970 |
| methylsulfonyl | CC(=O)Oc1ccc2nc(S(C)(=O)=O)[nH]c2c1 | CC(=O)Oc1[c]cc2nc(S(C)(=O)=O)[nH]c2c1 + [H] | 4.971 |
| nitro | CC(=O)Oc1ccc2nc([N+](=O)[O-])[nH]c2c1 | CC(=O)Oc1[c]cc2nc([N+](=O)[O-])[nH]c2c1 + [H] | 4.973 |
| amino | CC(=O)Oc1ccc2nc(N)[nH]c2c1 | CC(=O)Oc1[c]cc2nc(N)[nH]c2c1 + [H] | 4.973 |
| isopropyl | CC(=O)Oc1ccc2nc(C(C)C)[nH]c2c1 | CC(=O)Oc1[c]cc2nc(C(C)C)[nH]c2c1 + [H] | 4.973 |
| ethynyl | C#Cc1nc2ccc(OC(C)=O)cc2[nH]1 | C#Cc1nc2c[c]c(OC(C)=O)cc2[nH]1 + [H] | 4.973 |
| chloro | CC(=O)Oc1ccc2nc(Cl)[nH]c2c1 | CC(=O)Oc1[c]cc2nc(Cl)[nH]c2c1 + [H] | 4.974 |
| fluoro | CC(=O)Oc1ccc2nc(F)[nH]c2c1 | CC(=O)Oc1[c]cc2nc(F)[nH]c2c1 + [H] | 4.975 |
| cyano | CC(=O)Oc1ccc2nc(C#N)[nH]c2c1 | CC(=O)Oc1[c]cc2nc(C#N)[nH]c2c1 + [H] | 4.976 |
| trifluoromethyl | CC(=O)Oc1ccc2nc(C(F)(F)F)[nH]c2c1 | CC(=O)Oc1[c]cc2nc(C(F)(F)F)[nH]c2c1 + [H] | 4.976 |
| vinyl | C=Cc1nc2ccc(OC(C)=O)cc2[nH]1 | C=Cc1nc2c[c]c(OC(C)=O)cc2[nH]1 + [H] | 4.976 |
| tert-butyl | CC(=O)Oc1ccc2nc(C(C)(C)C)[nH]c2c1 | CC(=O)Oc1[c]cc2nc(C(C)(C)C)[nH]c2c1 + [H] | 4.979 |
| dimethylamino | CC(=O)Oc1ccc2nc(N(C)C)[nH]c2c1 | CC(=O)Oc1[c]cc2nc(N(C)C)[nH]c2c1 + [H] | 4.980 |
| ethyl | CCc1nc2ccc(OC(C)=O)cc2[nH]1 | CCc1nc2c[c]c(OC(C)=O)cc2[nH]1 + [H] | 4.980 |
| acetoxy | CC(=O)Oc1ccc2nc(OC(C)=O)[nH]c2c1 | CC(=O)Oc1[c]cc2nc(OC(C)=O)[nH]c2c1 + [H] | 4.981 |
| cyclopropyl | CC(=O)Oc1ccc2nc(C3CC3)[nH]c2c1 | CC(=O)Oc1[c]cc2nc(C3CC3)[nH]c2c1 + [H] | 4.982 |
| methylthio | CSc1nc2ccc(OC(C)=O)cc2[nH]1 | CSc1nc2c[c]c(OC(C)=O)cc2[nH]1 + [H] | 4.984 |
| methyl | CC(=O)Oc1ccc2nc(C)[nH]c2c1 | CC(=O)Oc1[c]cc2nc(C)[nH]c2c1 + [H] | 4.985 |
| H | CC(=O)Oc1ccc2nc[nH]c2c1 | CC(=O)Oc1[c]cc2nc[nH]c2c1 + [H] | 4.986 |
| methoxy | COc1nc2ccc(OC(C)=O)cc2[nH]1 | COc1nc2c[c]c(OC(C)=O)cc2[nH]1 + [H] | 4.986 |
| hydroxymethyl | CC(=O)Oc1ccc2nc(CO)[nH]c2c1 | CC(=O)Oc1[c]cc2nc(CO)[nH]c2c1 + [H] | 4.986 |
| hydroxy | CC(=O)Oc1ccc2nc(O)[nH]c2c1 | CC(=O)Oc1[c]cc2nc(O)[nH]c2c1 + [H] | 4.987 |
| mercapto | CC(=O)Oc1ccc2nc(S)[nH]c2c1 | CC(=O)Oc1[c]cc2nc(S)[nH]c2c1 + [H] | 4.987 |
| methoxycarbonyl | COC(=O)c1nc2ccc(OC(C)=O)cc2[nH]1 | COC(=O)c1nc2c[c]c(OC(C)=O)cc2[nH]1 + [H] | 4.990 |
| carbamoyl | CC(=O)Oc1ccc2nc(C(N)=O)[nH]c2c1 | CC(=O)Oc1[c]cc2nc(C(N)=O)[nH]c2c1 + [H] | 4.990 |
| acetyl | CC(=O)Oc1ccc2nc(C(C)=O)[nH]c2c1 | CC(=O)Oc1[c]cc2nc(C(C)=O)[nH]c2c1 + [H] | 4.991 |
| bromo | CC(=O)Oc1ccc2nc(Br)[nH]c2c1 | CC(=O)Oc1[c]cc2nc(Br)[nH]c2c1 + [H] | 4.992 |
| formyl | CC(=O)Oc1ccc2nc(C=O)[nH]c2c1 | CC(=O)Oc1[c]cc2nc(C=O)[nH]c2c1 + [H] | 4.993 |
| carboxy | CC(=O)Oc1ccc2nc(C(=O)O)[nH]c2c1 | CC(=O)Oc1[c]cc2nc(C(=O)O)[nH]c2c1 + [H] | 4.997 |

| substituent | molecule | product | bond dissociation enthalpy (eV) |
| --- | --- | --- | --- |
| cyclopropyl | O=CCNS(=O)(=O)c1cccc(C2CC2)c1 | [NH]CC=O + O=[S](=O)c1cccc(C2CC2)c1 | 3.194 |
| methoxy | COc1cccc(S(=O)(=O)NCC=O)c1 | COc1cccc([S](=O)=O)c1 + [NH]CC=O | 3.198 |
| fluoro | O=CCNS(=O)(=O)c1cccc(F)c1 | [NH]CC=O + O=[S](=O)c1cccc(F)c1 | 3.205 |
| hydroxy | O=CCNS(=O)(=O)c1cccc(O)c1 | [NH]CC=O + O=[S](=O)c1cccc(O)c1 | 3.207 |
| carbamoyl | NC(=O)c1cccc(S(=O)(=O)NCC=O)c1 | NC(=O)c1cccc([S](=O)=O)c1 + [NH]CC=O | 3.208 |
| chloro | O=CCNS(=O)(=O)c1cccc(Cl)c1 | [NH]CC=O + O=[S](=O)c1cccc(Cl)c1 | 3.208 |
| carboxy | O=CCNS(=O)(=O)c1cccc(C(=O)O)c1 | [NH]CC=O + O=C(O)c1cccc([S](=O)=O)c1 | 3.208 |
| H | O=CCNS(=O)(=O)c1ccccc1 | [NH]CC=O + O=[S](=O)c1ccccc1 | 3.213 |
| methyl | Cc1cccc(S(=O)(=O)NCC=O)c1 | Cc1cccc([S](=O)=O)c1 + [NH]CC=O | 3.216 |
| amino | Nc1cccc(S(=O)(=O)NCC=O)c1 | Nc1cccc([S](=O)=O)c1 + [NH]CC=O | 3.217 |
| dimethylamino | CN(C)c1cccc(S(=O)(=O)NCC=O)c1 | CN(C)c1cccc([S](=O)=O)c1 + [NH]CC=O | 3.220 |
| aminomethyl | NCc1cccc(S(=O)(=O)NCC=O)c1 | NCc1cccc([S](=O)=O)c1 + [NH]CC=O | 3.221 |
| vinyl | C=Cc1cccc(S(=O)(=O)NCC=O)c1 | C=Cc1cccc([S](=O)=O)c1 + [NH]CC=O | 3.222 |
| isopropyl | CC(C)c1cccc(S(=O)(=O)NCC=O)c1 | CC(C)c1cccc([S](=O)=O)c1 + [NH]CC=O | 3.222 |
| mercapto | O=CCNS(=O)(=O)c1cccc(S)c1 | [NH]CC=O + O=[S](=O)c1cccc(S)c1 | 3.224 |
| tert-butyl | CC(C)(C)c1cccc(S(=O)(=O)NCC=O)c1 | CC(C)(C)c1cccc([S](=O)=O)c1 + [NH]CC=O | 3.225 |
| methylthio | CSc1cccc(S(=O)(=O)NCC=O)c1 | CSc1cccc([S](=O)=O)c1 + [NH]CC=O | 3.227 |
| hydroxymethyl | O=CCNS(=O)(=O)c1cccc(CO)c1 | [NH]CC=O + O=[S](=O)c1cccc(CO)c1 | 3.229 |
| acetamido | CC(=O)Nc1cccc(S(=O)(=O)NCC=O)c1 | CC(=O)Nc1cccc([S](=O)=O)c1 + [NH]CC=O | 3.230 |
| bromo | O=CCNS(=O)(=O)c1cccc(Br)c1 | [NH]CC=O + O=[S](=O)c1cccc(Br)c1 | 3.230 |
| ethyl | CCc1cccc(S(=O)(=O)NCC=O)c1 | CCc1cccc([S](=O)=O)c1 + [NH]CC=O | 3.231 |
| methoxycarbonyl | COC(=O)c1cccc(S(=O)(=O)NCC=O)c1 | COC(=O)c1cccc([S](=O)=O)c1 + [NH]CC=O | 3.232 |
| ethynyl | C#Cc1cccc(S(=O)(=O)NCC=O)c1 | C#Cc1cccc([S](=O)=O)c1 + [NH]CC=O | 3.236 |
| formyl | O=CCNS(=O)(=O)c1cccc(C=O)c1 | [NH]CC=O + O=Cc1cccc([S](=O)=O)c1 | 3.238 |
| acetyl | CC(=O)c1cccc(S(=O)(=O)NCC=O)c1 | CC(=O)c1cccc([S](=O)=O)c1 + [NH]CC=O | 3.239 |
| trifluoromethyl | O=CCNS(=O)(=O)c1cccc(C(F)(F)F)c1 | [NH]CC=O + O=[S](=O)c1cccc(C(F)(F)F)c1 | 3.257 |
| cyano | N#Cc1cccc(S(=O)(=O)NCC=O)c1 | N#Cc1cccc([S](=O)=O)c1 + [NH]CC=O | 3.265 |
| nitro | O=CCNS(=O)(=O)c1cccc([N+](=O)[O-])c1 | [NH]CC=O + O=[N+]([O-])c1cccc([S](=O)=O)c1 | 3.273 |
| methylsulfonyl | CS(=O)(=O)c1cccc(S(=O)(=O)NCC=O)c1 | CS(=O)(=O)c1cccc([S](=O)=O)c1 + [NH]CC=O | 3.296 |
| acetoxy | CC(=O)Oc1cccc(S(=O)(=O)NCC=O)c1 | CC(=O)Oc1cccc([S](=O)=O)c1 + [NH]CC=O | 3.330 |

| substituent | molecule | product | bond dissociation enthalpy (eV) |
| --- | --- | --- | --- |
| isopropyl | CC(C)C(O)(O)Cc1ccc(N)cc1 | CC(C)C([O])(O)Cc1ccc(N)cc1 + [H] | 4.597 |
| tert-butyl | CC(C)(C)C(O)(O)Cc1ccc(N)cc1 | CC(C)(C)C([O])(O)Cc1ccc(N)cc1 + [H] | 4.601 |
| 4-methylphenyl | Cc1ccc(C(O)(O)Cc2ccc(N)cc2)cc1 | Cc1ccc(C([O])(O)Cc2ccc(N)cc2)cc1 + [H] | 4.621 |
| H | Nc1ccc(CC(O)O)cc1 | Nc1ccc(CC([O])O)cc1 + [H] | 4.627 |
| oxiranyl | Nc1ccc(CC(O)(O)C2CO2)cc1 | Nc1ccc(CC([O])(O)C2CO2)cc1 + [H] | 4.677 |
| carboxymethyl | Nc1ccc(CC(O)(O)CC(=O)O)cc1 | Nc1ccc(CC([O])(O)CC(=O)O)cc1 + [H] | 4.711 |
| acetamido | CC(=O)NC(O)(O)Cc1ccc(N)cc1 | CC(=O)NC([O])(O)Cc1ccc(N)cc1 + [H] | 4.745 |
| cyano | N#CC(O)(O)Cc1ccc(N)cc1 | N#CC([O])(O)Cc1ccc(N)cc1 + [H] | 4.759 |
| trifluoromethyl | Nc1ccc(CC(O)(O)C(F)(F)F)cc1 | Nc1ccc(CC([O])(O)C(F)(F)F)cc1 + [H] | 4.784 |